Bonds broken and formed (computed, isolated molecules, 298.15 K, bond dissociation enthalpies in kJ/mol, ±2 kJ/mol):

N#CCC(=O)C=CCC(F)(F)F + F → N#CCC(=O)C=CCF + FC(F)F: ΔH 74 kJ/mol
  broken: C-C in N#CCC(=O)C=CCC(F)(F)F 340, F-H in F 570
  formed: C-F in N#CCC(=O)C=CCF 390, C-H in FC(F)F 446